Electron affinities of radicals, computed (isolated molecules, 298.15 K, from a machine-learned potential, ±0.5 kcal/mol):

radical,anion,electron affinity (kcal/mol)
NCCC([O])Cc1ccccc1,NCCC([O-])Cc1ccccc1,55.3
CC(C)C[N]C(=O)NCCN,CC(C)C[N-]C(=O)NCCN,59.3
CC(C)CNC(=O)[N]CCN,CC(C)CNC(=O)[N-]CCN,58.9
COCOc1cccc([S])c1,COCOc1cccc([S-])c1,54.8
[O]S(=O)(=O)CC(F)F,O=S(=O)([O-])CC(F)F,114.2
O=S(=O)(O)[CH]C(F)F,O=S(=O)(O)[CH-]C(F)F,72.8